## Conformers, calculated (gas phase, atoms numbered as in the SMILES, hydrogens last, ±0.004 eV)

### CS/C=C\[C@H]1CO1

conformer: shape | relative energy (eV)
- 1: C1-S2-C3-C4 151°; C3-C4-C5-C6 141° | 0.000
- 2: C1-S2-C3-C4 -162°; C3-C4-C5-C6 153° | 0.029
- 3: C1-S2-C3-C4 -178°; C3-C4-C5-C6 86° | 0.079

### CS/C=C/CC(C)=O

- 1: C1-S2-C3-C4 -146°; C3-C4-C5-C6 111°; C4-C5-C6-C7 -81° | 0.000
- 2: C1-S2-C3-C4 148°; C3-C4-C5-C6 -110°; C4-C5-C6-C7 76° | 0.002
- 3: C1-S2-C3-C4 -144°; C3-C4-C5-C6 -133°; C4-C5-C6-C7 167° | 0.011
- 4: C1-S2-C3-C4 -174°; C3-C4-C5-C6 -106°; C4-C5-C6-C7 -69° | 0.037